**Geometry and vibrations, computed (gas phase, Å, at the energy minimum)**

CC(=O)Nc1ncc(C=O)cn1, C7H7N3O2

19
CC(=O)Nc1ncc(C=O)cn1
H -0.723 0.422 2.355
N 0.219 -0.097 0.597
C 2.754 -1.358 0.210
C -0.794 0.428 1.275
C 2.329 -1.196 -1.216
C -3.030 1.550 1.416
H -2.757 1.334 -1.299
C -1.915 0.971 0.653
H 3.728 -1.833 0.203
N 1.102 -0.596 -1.514
O 3.005 -1.564 -2.151
N -0.927 0.418 -1.447
C 0.101 -0.075 -0.736
C -1.920 0.934 -0.737
H 0.924 -0.535 -2.506
H 2.796 -0.393 0.710
O -3.069 1.597 2.624
H -3.858 1.953 0.805
H 2.034 -1.959 0.759

Frequencies (harmonic, cm-1): 48, 53, 110, 124, 175, 205, 224, 307, 327, 358, 413, 508, 525, 567, 570, 660, 686, 727, 820, 820, 855, 964, 964, 1013, 1029, 1035, 1055, 1066, 1215, 1257, 1273, 1314, 1360, 1404, 1418, 1434, 1458, 1471, 1482, 1545, 1609, 1649, 1756, 1773, 2939, 3073, 3150, 3161, 3180, 3190, 3593
Zero-point energy: 370.3 kJ/mol
Entropy at 298.15 K (vibrations below 60 cm^-1 counted as 60): 430.7 J/(mol K)
Rotational constants (GHz): 3.017, 0.457, 0.398

CC(=O)Nc1ncc(CO)cn1, C7H9N3O2

21
CC(=O)Nc1ncc(CO)cn1
N -0.702 -0.023 -0.166
H 3.284 0.856 -2.120
O 1.973 2.440 -2.452
C -2.047 -1.259 2.211
H -2.911 0.393 1.158
H -0.093 -1.558 2.591
H -3.017 -1.124 0.308
H 2.176 2.881 -1.625
O -2.337 -1.839 3.236
C -0.020 -0.582 0.835
C 2.220 1.052 -2.286
N 1.311 -0.674 0.941
C 0.032 0.486 -1.152
C -3.078 -0.672 1.295
H -0.513 0.948 -1.967
H 1.947 0.599 -3.237
C 2.009 -0.153 -0.063
H -4.047 -0.857 1.744
H 3.088 -0.224 0.020
N -0.697 -1.143 1.897
C 1.422 0.453 -1.166

Frequencies (harmonic, cm-1): 35, 46, 58, 118, 153, 198, 215, 270, 322, 354, 365, 410, 466, 540, 566, 568, 653, 669, 714, 803, 823, 846, 953, 968, 990, 1005, 1036, 1050, 1066, 1074, 1192, 1232, 1258, 1276, 1324, 1361, 1364, 1415, 1422, 1426, 1459, 1476, 1482, 1517, 1536, 1615, 1653, 1765, 3025, 3072, 3102, 3150, 3158, 3171, 3179, 3600, 3835
Zero-point energy: 433.0 kJ/mol
Entropy at 298.15 K (vibrations below 60 cm^-1 counted as 60): 445.3 J/(mol K)
Rotational constants (GHz): 2.881, 0.438, 0.391

CC(=O)Nc1ncc(Cc2ccccc2)cn1, C13H13N3O

30
CC(=O)Nc1ncc(Cc2ccccc2)cn1
C -0.873 0.041 0.434
C 1.211 -3.508 2.718
H 3.340 -3.583 2.978
H -0.880 -3.133 2.407
C 2.486 -2.959 2.758
O -0.826 2.542 -5.276
H 1.700 0.257 2.028
N -0.860 1.851 -1.140
H 0.003 3.853 -2.599
C -0.817 -0.822 -0.661
H -1.739 3.804 -2.596
C -0.908 -0.466 1.851
H 1.069 -4.563 2.908
C -0.868 3.791 -3.246
C -0.833 2.534 -4.063
H -0.784 -1.896 -0.514
C 2.658 -1.599 2.512
N -0.807 1.301 -3.424
C -0.886 1.387 0.114
C 0.275 -1.341 2.185
H -0.939 0.390 2.528
H 3.647 -1.164 2.544
H -0.782 0.522 -4.064
H -0.893 4.624 -3.941
C -0.823 0.928 -2.094
C 1.561 -0.799 2.225
C 0.113 -2.701 2.434
N -0.796 -0.403 -1.918
H -0.921 2.139 0.895
H -1.828 -1.030 2.017

Frequencies (harmonic, cm-1): 10, 18, 36, 48, 70, 134, 148, 197, 204, 273, 322, 331, 362, 400, 409, 411, 481, 525, 557, 566, 590, 628, 653, 671, 709, 711, 758, 804, 817, 832, 851, 858, 914, 939, 968, 971, 988, 1000, 1006, 1019, 1036, 1050, 1059, 1066, 1100, 1171, 1179, 1200, 1218, 1230, 1259, 1271, 1323, 1328, 1345, 1362, 1367, 1416, 1421, 1458, 1470, 1482, 1484, 1492, 1533, 1534, 1615, 1634, 1651, 1654, 1762, 3039, 3071, 3084, 3148, 3157, 3160, 3168, 3171, 3178, 3188, 3197, 3209, 3601
Zero-point energy: 632.4 kJ/mol
Entropy at 298.15 K (vibrations below 60 cm^-1 counted as 60): 513.3 J/(mol K)
Rotational constants (GHz): 1.401, 0.185, 0.183